## Deprotonation enthalpies of CC(=O)NCSCC(C)C, calculated (gas phase, 298.15 K, from a machine-learned potential, ±0.5 kcal/mol)

ion formed	atom	deprotonation enthalpy (kcal/mol)
CC(=O)[N-]CSCC(C)C	N	351.8
[CH2-]C(=O)NCSCC(C)C	C	367.5